# Computed conformers (gas phase, atoms numbered as in the SMILES, hydrogens last, machine-learned potential, ±0.4 kJ/mol)

## C=C(CO/C=C\[N+](=O)[O-])c1ccc([N+](=O)[O-])cc1

conformer	shape	ΔE (kJ/mol)
1	C1-C2-C3-O4 -134°; C2-C3-O4-C5 65°; C3-O4-C5-C6 -171°; C5-C6-N7-O8 -180°; C1-C2-C10-C11 24°	0.0
2	C1-C2-C3-O4 -116°; C2-C3-O4-C5 177°; C3-O4-C5-C6 171°; C5-C6-N7-O8 -8°; C1-C2-C10-C11 135°	1.1

## C=C(CO/C=C/[SiH3])B(O)O

conformer	shape	ΔE (kJ/mol)
1	C1-C2-C3-O4 134°; C2-C3-O4-C5 -180°; C3-O4-C5-C6 0°; C1-C2-B8-O9 -164°; C2-B8-O9-H20 6°	0.0
2	C1-C2-C3-O4 131°; C2-C3-O4-C5 -74°; C3-O4-C5-C6 173°; C1-C2-B8-O9 -165°; C2-B8-O9-H20 6°	4.4
3	C1-C2-C3-O4 120°; C2-C3-O4-C5 175°; C3-O4-C5-C6 1°; C1-C2-B8-O9 149°; C2-B8-O9-H20 180°	10.9